## Conformers, computed (gas phase, atoms numbered as in the SMILES, hydrogens last, ±0.4 kJ/mol)

### C=C(C)[C@@H]1C=CCC[C@@H]1N(C)C

{"conformer": "1", "shape": "C1-C2-C4-C5 -104°; C8-C9-N10-C11 51°", "relative_energy_kj_per_mol": 0.00}
{"conformer": "2", "shape": "C1-C2-C4-C5 30°; C8-C9-N10-C11 43°", "relative_energy_kj_per_mol": 2.55}
{"conformer": "3", "shape": "C1-C2-C4-C5 -115°; C8-C9-N10-C11 -56°", "relative_energy_kj_per_mol": 7.02}
{"conformer": "4", "shape": "C1-C2-C4-C5 128°; C8-C9-N10-C11 -170°", "relative_energy_kj_per_mol": 7.88}
{"conformer": "5", "shape": "C1-C2-C4-C5 10°; C8-C9-N10-C11 66°", "relative_energy_kj_per_mol": 9.38}

### COCN(C)/C=C\C(=O)O

{"conformer": "1", "shape": "C1-O2-C3-N4 -63°; O2-C3-N4-C5 -70°; C3-N4-C6-C7 -164°; C6-C7-C8-O9 15°; C7-C8-O10-H21 -175°", "relative_energy_kj_per_mol": 0.00}
{"conformer": "2", "shape": "C1-O2-C3-N4 73°; O2-C3-N4-C5 66°; C3-N4-C6-C7 -4°; C6-C7-C8-O9 -2°; C7-C8-O10-H21 179°", "relative_energy_kj_per_mol": 4.07}

### C(=N/C1CCCCCCC1)/[C@@H]1CS[C@@H]2CCCC[C@@H]12

{"conformer": "1", "shape": "C1-N2-C3-C4 89°; N2-C1-C11-C12 -133°; S13 on C14 equatorial; C11 on C19 equatorial", "relative_energy_kj_per_mol": 0.00}
{"conformer": "2", "shape": "C1-N2-C3-C4 136°; N2-C1-C11-C12 -105°; S13 on C14 equatorial; C11 on C19 equatorial", "relative_energy_kj_per_mol": 2.09}
{"conformer": "3", "shape": "C1-N2-C3-C4 114°; N2-C1-C11-C12 -87°; S13 on C14 equatorial; C11 on C19 equatorial", "relative_energy_kj_per_mol": 3.81}
{"conformer": "4", "shape": "C1-N2-C3-C4 -91°; N2-C1-C11-C12 -114°; S13 on C14 equatorial; C11 on C19 equatorial", "relative_energy_kj_per_mol": 10.90}

### C(=N/C1CCCCCCC1)/[C@@H]1CS[C@@H]2CCCC[C@H]12

{"conformer": "1", "shape": "C1-N2-C3-C4 -87°; N2-C1-C11-C12 -122°; S13 on C14 axial; C11 on C19 equatorial", "relative_energy_kj_per_mol": 0.00}
{"conformer": "2", "shape": "C1-N2-C3-C4 -139°; N2-C1-C11-C12 -141°; S13 on C14 axial; C11 on C19 equatorial", "relative_energy_kj_per_mol": 0.50}
{"conformer": "3", "shape": "C1-N2-C3-C4 126°; N2-C1-C11-C12 -88°; S13 on C14 axial; C11 on C19 equatorial", "relative_energy_kj_per_mol": 2.93}
{"conformer": "4", "shape": "C1-N2-C3-C4 -144°; N2-C1-C11-C12 -148°; S13 on C14 axial; C11 on C19 equatorial", "relative_energy_kj_per_mol": 9.46}
{"conformer": "5", "shape": "C1-N2-C3-C4 -99°; N2-C1-C11-C12 -90°; S13 on C14 axial; C11 on C19 equatorial", "relative_energy_kj_per_mol": 9.84}

### C(=N\C1CCCCCCC1)/[C@@H]1CS[C@@H]2CCCC[C@H]12

{"conformer": "1", "shape": "C1-N2-C3-C4 -112°; N2-C1-C11-C12 2°; S13 on C14 axial; C11 on C19 equatorial", "relative_energy_kj_per_mol": 0.00}
{"conformer": "2", "shape": "C1-N2-C3-C4 -114°; N2-C1-C11-C12 -2°; S13 on C14 axial; C11 on C19 equatorial", "relative_energy_kj_per_mol": 0.14}
{"conformer": "3", "shape": "C1-N2-C3-C4 -116°; N2-C1-C11-C12 -179°; S13 on C14 axial; C11 on C19 equatorial", "relative_energy_kj_per_mol": 6.69}
{"conformer": "4", "shape": "C1-N2-C3-C4 -116°; N2-C1-C11-C12 2°; S13 on C14 axial; C11 on C19 equatorial", "relative_energy_kj_per_mol": 10.59}
{"conformer": "5", "shape": "C1-N2-C3-C4 -118°; N2-C1-C11-C12 -1°; S13 on C14 axial; C11 on C19 equatorial", "relative_energy_kj_per_mol": 10.60}

### CC(C)COC(=N)CC(F)(F)F

{"conformer": "1", "shape": "C1-C2-C4-O5 -175°; C2-C4-O5-C6 -175°; C4-O5-C6-N7 -3°; O5-C6-C8-C9 -88°; C6-C8-C9-F10 -61°", "relative_energy_kj_per_mol": 0.00}
{"conformer": "2", "shape": "C1-C2-C4-O5 -177°; C2-C4-O5-C6 81°; C4-O5-C6-N7 3°; O5-C6-C8-C9 93°; C6-C8-C9-F10 61°", "relative_energy_kj_per_mol": 0.31}
{"conformer": "3", "shape": "C1-C2-C4-O5 -62°; C2-C4-O5-C6 -179°; C4-O5-C6-N7 -2°; O5-C6-C8-C9 -96°; C6-C8-C9-F10 178°", "relative_energy_kj_per_mol": 0.40}
{"conformer": "4", "shape": "C1-C2-C4-O5 63°; C2-C4-O5-C6 176°; C4-O5-C6-N7 3°; O5-C6-C8-C9 88°; C6-C8-C9-F10 180°", "relative_energy_kj_per_mol": 1.39}
{"conformer": "5", "shape": "C1-C2-C4-O5 -178°; C2-C4-O5-C6 84°; C4-O5-C6-N7 -2°; O5-C6-C8-C9 -106°; C6-C8-C9-F10 57°", "relative_energy_kj_per_mol": 1.97}